Reaction energies (computed, gas phase, 298.15 K, from a machine-learned potential, ±0.02 eV):

{"reaction": "CN1CCC(O)CC1=O + ClCl -> O=C1CC(O)CCN1CCl + Cl", "type": "chlorination of a saturated carbon", "delta_h_ev": -1.310, "delta_g_ev": -1.271, "log10_k": 21.5}
{"reaction": "CN1CCC(O)CC1=O -> CN1CC=CCC1=O + O", "type": "loss of water", "delta_h_ev": 0.431, "delta_g_ev": -0.089, "log10_k": 1.5}
{"reaction": "CN1CCC(O)CC1=O -> CN1CCC(=O)CC1=O + [H][H]", "type": "loss of hydrogen from the alcohol", "delta_h_ev": 0.704, "delta_g_ev": 0.304, "log10_k": -5.1}
{"reaction": "CN1CCC(O)CC1=O -> CN1CCC=CC1=O + O", "type": "loss of water", "delta_h_ev": 0.393, "delta_g_ev": -0.092, "log10_k": 1.6}
{"reaction": "CN1CCC(O)CC1=O + ClCl -> CN1CCC(O)(Cl)CC1=O + Cl", "type": "chlorination of a saturated carbon", "delta_h_ev": -1.511, "delta_g_ev": -1.474, "log10_k": 24.9}